# Bonds broken and formed, computed (gas phase, 298.15 K, bond dissociation enthalpies in kJ/mol, machine-learned potential, ±2 kJ/mol)

N#CC1CC(CN)CO1 + chlorine (ClCl) → N#CC1OCC(CN)C1Cl + hydrogen chloride (Cl); broken C-H in N#CC1CC(CN)CO1 417, Cl-Cl in chlorine (ClCl) 242; formed C-Cl in N#CC1OCC(CN)C1Cl 345, H-Cl in hydrogen chloride (Cl) 431; ΔH 659 - 776 = -117 kJ/mol